# Electron affinities of radicals, computed (gas phase, 298.15 K, from a machine-learned potential, ±2 kJ/mol)

radical: anion | electron affinity (kJ/mol)
- O=C[C](S)c1ccoc1: O=C[C-](S)c1ccoc1 | 201.2
- [O]CC1(C=O)CCCC(NCc2ccnnc2S)SC1: O=CC1(C[O-])CCCC(NCc2ccnnc2S)SC1 | 266.6
- O=CC([S])c1ccoc1: O=CC([S-])c1ccoc1 | 272.7
- O=C[C](c1nnco1)C(O)CC1CO1: O=C[C-](c1nnco1)C(O)CC1CO1 | 290.7
- [O]C(CC1CO1)C(C=O)c1nnco1: O=CC(c1nnco1)C([O-])CC1CO1 | 293.7
- O=C[C](c1ncns1)c1ncccc1Cl: O=C[C-](c1ncns1)c1ncccc1Cl | 308.1
- O=CC1(CO)CCCC(NCc2ccnnc2[S])SC1: O=CC1(CO)CCCC(NCc2ccnnc2[S-])SC1 | 310.5
- O=C[C](OCCF)C(=O)c1cnnnc1: O=C[C-](OCCF)C(=O)c1cnnnc1 | 318.5
- [O]B(O)C1(C=O)CS1: O=CC1(B([O-])O)CS1 | 347.9